## Conformers (calculated, gas phase, atoms numbered as in the SMILES, hydrogens last, ±0.4 kJ/mol)

### CC(=O)N/C=C/C=C/[S@](C)=O

{"conformer": "1", "shape": "C1-C2-N4-C5 -177°; C2-N4-C5-C6 179°; C5-C6-C7-C8 180°; C7-C8-S9-C10 119°", "energy_above_the_lowest_kj_per_mol": 0.00}
{"conformer": "2", "shape": "C1-C2-N4-C5 178°; C2-N4-C5-C6 -180°; C5-C6-C7-C8 180°; C7-C8-S9-C10 118°", "energy_above_the_lowest_kj_per_mol": 0.01}
{"conformer": "3", "shape": "C1-C2-N4-C5 0°; C2-N4-C5-C6 -178°; C5-C6-C7-C8 -180°; C7-C8-S9-C10 119°", "energy_above_the_lowest_kj_per_mol": 3.59}
{"conformer": "4", "shape": "C1-C2-N4-C5 178°; C2-N4-C5-C6 -179°; C5-C6-C7-C8 -179°; C7-C8-S9-C10 -122°", "energy_above_the_lowest_kj_per_mol": 4.46}
{"conformer": "5", "shape": "C1-C2-N4-C5 -178°; C2-N4-C5-C6 -2°; C5-C6-C7-C8 -180°; C7-C8-S9-C10 -123°", "energy_above_the_lowest_kj_per_mol": 11.35}

### CC(=O)N/C=C\C=C\[S@](C)=O

{"conformer": "1", "shape": "C1-C2-N4-C5 179°; C2-N4-C5-C6 -179°; C5-C6-C7-C8 179°; C7-C8-S9-C10 117°", "energy_above_the_lowest_kj_per_mol": 0.00}
{"conformer": "2", "shape": "C1-C2-N4-C5 0°; C2-N4-C5-C6 180°; C5-C6-C7-C8 179°; C7-C8-S9-C10 117°", "energy_above_the_lowest_kj_per_mol": 9.04}
{"conformer": "3", "shape": "C1-C2-N4-C5 -179°; C2-N4-C5-C6 180°; C5-C6-C7-C8 178°; C7-C8-S9-C10 -124°", "energy_above_the_lowest_kj_per_mol": 11.09}
{"conformer": "4", "shape": "C1-C2-N4-C5 178°; C2-N4-C5-C6 -180°; C5-C6-C7-C8 179°; C7-C8-S9-C10 -123°", "energy_above_the_lowest_kj_per_mol": 11.10}
{"conformer": "5", "shape": "C1-C2-N4-C5 172°; C2-N4-C5-C6 -178°; C5-C6-C7-C8 -36°; C7-C8-S9-C10 116°", "energy_above_the_lowest_kj_per_mol": 12.74}

### CSCN(C=O)CCl

{"conformer": "1", "shape": "C1-S2-C3-N4 68°; S2-C3-N4-C5 -112°; C3-N4-C5-O6 5°; C3-N4-C7-Cl8 74°", "energy_above_the_lowest_kj_per_mol": 0.00}
{"conformer": "2", "shape": "C1-S2-C3-N4 63°; S2-C3-N4-C5 -111°; C3-N4-C5-O6 -2°; C3-N4-C7-Cl8 -97°", "energy_above_the_lowest_kj_per_mol": 8.64}
{"conformer": "3", "shape": "C1-S2-C3-N4 101°; S2-C3-N4-C5 126°; C3-N4-C5-O6 175°; C3-N4-C7-Cl8 -67°", "energy_above_the_lowest_kj_per_mol": 10.66}
{"conformer": "4", "shape": "C1-S2-C3-N4 163°; S2-C3-N4-C5 116°; C3-N4-C5-O6 -5°; C3-N4-C7-Cl8 -73°", "energy_above_the_lowest_kj_per_mol": 12.31}
{"conformer": "5", "shape": "C1-S2-C3-N4 61°; S2-C3-N4-C5 77°; C3-N4-C5-O6 175°; C3-N4-C7-Cl8 -72°", "energy_above_the_lowest_kj_per_mol": 13.86}